# Computed reaction energies (isolated molecules, 298.15 K, from a machine-learned potential, ±0.02 eV)

reaction	type	reaction enthalpy (eV)
CCOC=CC(C)C + hydrogen chloride, Cl -> CCOC(Cl)CC(C)C	addition of hydrogen chloride to the C=C bond	-0.713
CCOC=CC(C)C + water, O -> CCOCC(O)C(C)C	addition of water to the C=C bond	-0.370
CN(C)C=COCCO + hydrogen, [H][H] -> CN(C)CCOCCO	hydrogenation of the C=C bond	-1.144
CN(C)C=COCCO + water, O -> CN(C)C(O)COCCO	addition of water to the C=C bond	-0.394